Bonds broken and formed, calculated (gas phase, 298.15 K, bond dissociation enthalpies in kcal/mol, machine-learned potential, ±0.5 kcal/mol)

CN(C)CC(=O)CCO + chlorine, ClCl -> O=C(Cl)CCO + CN(C)CCl: ΔH -32.8 kcal/mol
  broken: C-C in CN(C)CC(=O)CCO 75.9, Cl-Cl in chlorine, ClCl 57.8
  formed: C-Cl in O=C(Cl)CCO 84.6, C-Cl in CN(C)CCl 81.9

NCC(N)CC(=O)O + hydrogen fluoride, F -> NF + NCCCC(=O)O: ΔH 56.3 kcal/mol
  broken: N-C in NCC(N)CC(=O)O 88.4, F-H in hydrogen fluoride, F 136.3
  formed: N-F in NF 69.7, C-H in NCCCC(=O)O 98.7

N#CCSC[N+](=O)[O-] + hydrogen, [H][H] -> O=[NH+][O-] + CSCC#N: ΔH -9.2 kcal/mol
  broken: N-C in N#CCSC[N+](=O)[O-] 52.5, H-H in hydrogen, [H][H] 104.1
  formed: N-H in O=[NH+][O-] 70.4, C-H in CSCC#N 95.4